Calculated geometry (gas phase, Å, at the energy minimum):

10
C3H3BrN2S
N 0.4806 -0.0714 1.0272
C 0.8608 -1.2860 0.7978
N -0.7910 1.6661 0.0665
H -0.2963 2.2348 0.7339
Br 1.8806 -2.2794 2.0055
S 0.3866 -1.9638 -0.7013
H -0.9420 -0.3501 -1.9995
C -0.4044 -0.4852 -1.0774
C -0.2479 0.3951 -0.0428
H -0.9270 2.1399 -0.8099

Structure: Nc1csc(Br)n1